Computed interaction energies of acetic acid (CC(=O)O) and cyclopentane (C1CCCC1), H···C (gas phase, molecules kept rigid in the shapes that they have in contact, zero with the same shapes far apart, ±0.4 kJ/mol)

distance (Å): interaction energy (kJ/mol)
- 2.14: -3.8
- 2.34: -10.6
- 2.54: -12.1
- 2.74: -11.3
- 2.94: -9.7
- 3.24: -7.1
- 3.54: -5.0
- 4.04: -2.7
- 4.54: -1.6
- 5.54: -0.6
- 6.54: -0.2
- 8.54: -0.1